Calculated conformers (gas phase, atoms numbered as in the SMILES, hydrogens last, from a machine-learned potential, ±0.1 kcal/mol)

Cc1ccc(BCS)cc1:

conformer,shape,energy above the lowest (kcal/mol)
1,C4-C5-B6-C7 6°; C5-B6-C7-S8 93°; B6-C7-S8-H19 -78°,0.00
2,C4-C5-B6-C7 4°; C5-B6-C7-S8 95°; B6-C7-S8-H19 82°,0.61
3,C4-C5-B6-C7 0°; C5-B6-C7-S8 180°; B6-C7-S8-H19 -179°,3.49

Cc1ccc(BC[N+](=O)[O-])cc1:

conformer,shape,energy above the lowest (kcal/mol)
1,C4-C5-B6-C7 2°; C5-B6-C7-N8 0°; B6-C7-N8-O9 89°,0.00
2,C4-C5-B6-C7 -179°; C5-B6-C7-N8 -1°; B6-C7-N8-O9 -88°,0.02
3,C4-C5-B6-C7 0°; C5-B6-C7-N8 180°; B6-C7-N8-O9 -90°,0.10
4,C4-C5-B6-C7 180°; C5-B6-C7-N8 -180°; B6-C7-N8-O9 93°,0.11
5,C4-C5-B6-C7 5°; C5-B6-C7-N8 -92°; B6-C7-N8-O9 92°,3.18

Cc1ccc(BC[SiH3])cc1:

conformer,shape,energy above the lowest (kcal/mol)
1,C4-C5-B6-C7 2°; C5-B6-C7-Si8 88°,0.00
2,C4-C5-B6-C7 1°; C5-B6-C7-Si8 89°,0.00
3,C4-C5-B6-C7 -179°; C5-B6-C7-Si8 89°,0.01
4,C4-C5-B6-C7 180°; C5-B6-C7-Si8 -179°,4.07

Cc1ccc(CBC(F)(F)F)cc1:

conformer,shape,energy above the lowest (kcal/mol)
1,C4-C5-C6-B7 83°; C5-C6-B7-C8 92°; C6-B7-C8-F9 117°,0.00
2,C4-C5-C6-B7 -89°; C5-C6-B7-C8 -180°; C6-B7-C8-F9 119°,3.09
3,C4-C5-C6-B7 -96°; C5-C6-B7-C8 145°; C6-B7-C8-F9 -174°,3.62